Isomers (computed, gas phase, 298.15 K, from a machine-learned potential, ±0.9 kJ/mol):

C9H16O2S

isomer: relative enthalpy (kJ/mol)
CC(C)/C(=C\S(C)(=O)=O)C1CC1: 0.9
CC(C)/C(=C/S(C)(=O)=O)C1CC1: 0.0

C12H13NO3

Cc1ccc([C@H](O)/C=C\C(=O)C(N)=O)cc1: 5.9
Cc1ccc([C@H](O)/C=C/C(=O)C(N)=O)cc1: 0.0

C7H12

C=C/C=C\CCC: 5.1
C=C/C=C/CCC: 0.0

C7H15N3O

CC(=O)NC/N=C\CN(C)C: 15.4
CC(=O)NC/N=C/CN(C)C: 0.0